Reaction enthalpies from bond strengths, calculated (isolated molecules, 298.15 K, bond dissociation enthalpies in kJ/mol, machine-learned potential, ±2 kJ/mol)

CCc1ccc(C=O)cc1 + ClCl → CC(Cl)c1ccc(C=O)cc1 + Cl; broken C-H in CCc1ccc(C=O)cc1 361.3, Cl-Cl in ClCl 242.0; formed C-Cl in CC(Cl)c1ccc(C=O)cc1 295.4, H-Cl in Cl 431.1; ΔH 603.3 - 726.5 = -123.2 kJ/mol